# Conformers (calculated, gas phase, atoms numbered as in the SMILES, hydrogens last, ±0.004 eV)

## CS[C@@H]1O[C@H](N(C)C)[C@@](F)(Cl)[C@@H]1Cl

| conformer | shape | energy above the lowest (eV) |
| --- | --- | --- |
| 1 | C1-S2-C3-O4 -62°; O4-C5-N6-C7 -45° | 0.000 |
| 2 | C1-S2-C3-O4 -75°; O4-C5-N6-C7 165° | 0.048 |
| 3 | C1-S2-C3-O4 -61°; O4-C5-N6-C7 163° | 0.061 |
| 4 | C1-S2-C3-O4 42°; O4-C5-N6-C7 -50° | 0.063 |
| 5 | C1-S2-C3-O4 -148°; O4-C5-N6-C7 83° | 0.075 |

## CS[C@@H]1O[C@H](N(C)C)[C@](F)(Cl)[C@@H]1Cl

| conformer | shape | energy above the lowest (eV) |
| --- | --- | --- |
| 1 | C1-S2-C3-O4 -75°; O4-C5-N6-C7 -50° | 0.000 |
| 2 | C1-S2-C3-O4 43°; O4-C5-N6-C7 -51° | 0.051 |
| 3 | C1-S2-C3-O4 -75°; O4-C5-N6-C7 -60° | 0.073 |
| 4 | C1-S2-C3-O4 -179°; O4-C5-N6-C7 -51° | 0.100 |
| 5 | C1-S2-C3-O4 56°; O4-C5-N6-C7 -179° | 0.137 |